Calculated reaction enthalpies from bond strengths (gas phase, 298.15 K, bond dissociation enthalpies in kJ/mol, ±3 kJ/mol):

CN(C)c1cccc(C(=O)CF)c1 + chloromethane (CCl) → methane (C) + CN(C)c1ccc(Cl)c(C(=O)CF)c1: ΔH -8 kJ/mol
  broken: H-C in CN(C)c1cccc(C(=O)CF)c1 471, C-Cl in chloromethane (CCl) 350
  formed: H-C in methane (C) 438, C-Cl in CN(C)c1ccc(Cl)c(C(=O)CF)c1 391